## Conformers, computed (isolated molecules, atoms numbered as in the SMILES, hydrogens last, ±0.4 kJ/mol)

### NNc1cccc2cc(S[C@@H]3CC[C@@H]4SCC[C@H]4C3)nnc12

conformer	shape	ΔE (kJ/mol)
1	H23-N1-N2-C3 99°; N1-N2-C3-C4 21°; C8-C9-S10-C11 -173°; C9-S10-C11-C12 -164°; S10 on C11 axial; S15 on C14 equatorial; C17 on C18 equatorial	0.00
2	H23-N1-N2-C3 -40°; N1-N2-C3-C4 -19°; C8-C9-S10-C11 111°; C9-S10-C11-C12 -165°; S10 on C11 axial; S15 on C14 equatorial; C17 on C18 equatorial	9.45
3	H23-N1-N2-C3 39°; N1-N2-C3-C4 19°; C8-C9-S10-C11 173°; C9-S10-C11-C12 -73°	18.15
4	H23-N1-N2-C3 99°; N1-N2-C3-C4 20°; C8-C9-S10-C11 172°; C9-S10-C11-C12 -73°	19.72

### NNc1cccc2cc(S[C@@H]3CC[C@H]4SCC[C@@H]4C3)nnc12

conformer	shape	ΔE (kJ/mol)
1	H23-N1-N2-C3 40°; N1-N2-C3-C4 19°; C8-C9-S10-C11 -171°; C9-S10-C11-C12 -165°; S10 on C11 equatorial; S15 on C14 equatorial; C17 on C18 equatorial	0.00
2	H23-N1-N2-C3 78°; N1-N2-C3-C4 -19°; C8-C9-S10-C11 163°; C9-S10-C11-C12 -70°; S10 on C11 equatorial; S15 on C14 equatorial; C17 on C18 equatorial	0.71
3	H23-N1-N2-C3 97°; N1-N2-C3-C4 21°; C8-C9-S10-C11 174°; C9-S10-C11-C12 -73°; S10 on C11 equatorial; S15 on C14 equatorial; C17 on C18 equatorial	2.20
4	H23-N1-N2-C3 99°; N1-N2-C3-C4 21°; C8-C9-S10-C11 -157°; C9-S10-C11-C12 -171°; S10 on C11 equatorial; S15 on C14 equatorial; C17 on C18 equatorial	2.36
5	H23-N1-N2-C3 99°; N1-N2-C3-C4 21°; C8-C9-S10-C11 -176°; C9-S10-C11-C12 65°; S10 on C11 equatorial; S15 on C14 equatorial; C17 on C18 equatorial	8.25

### Nc1ccc([C@@H]2C(=O)OC[C@@H]2CF)cc1

conformer	shape	ΔE (kJ/mol)
1	H16-N1-C2-C3 27°; C4-C5-C6-C7 -157°; C10-C11-C12-F13 63°	0.00
2	H16-N1-C2-C3 -26°; C4-C5-C6-C7 28°; C10-C11-C12-F13 176°	2.51
3	H16-N1-C2-C3 156°; C4-C5-C6-C7 -152°; C10-C11-C12-F13 -53°	3.96
4	H16-N1-C2-C3 -27°; C4-C5-C6-C7 -151°; C10-C11-C12-F13 -46°	11.92